Bond dissociation enthalpies, calculated (gas phase, 298.15 K, some bonds left out, ±2 kJ/mol)

Oc1cc(Br)cc(C(F)(F)F)n1:

{"bond": "C-Br", "radicals_formed": "Oc1c[c]cc(C(F)(F)F)n1 + [Br]", "bond_dissociation_enthalpy_kj_per_mol": 340.2}
{"bond": "O-H", "radicals_formed": "[O]c1cc(Br)cc(C(F)(F)F)n1 + [H]", "bond_dissociation_enthalpy_kj_per_mol": 415.3}
{"bond": "C-C", "radicals_formed": "Oc1cc(Br)c[c]n1 + F[C](F)F", "bond_dissociation_enthalpy_kj_per_mol": 433.9}
{"bond": "C-O", "radicals_formed": "[OH] + FC(F)(F)c1cc(Br)c[c]n1", "bond_dissociation_enthalpy_kj_per_mol": 480.8}
{"bond": "C-H", "radicals_formed": "Oc1[c]c(Br)cc(C(F)(F)F)n1 + [H]", "bond_dissociation_enthalpy_kj_per_mol": 488.3}
{"bond": "C-F", "radicals_formed": "Oc1cc(Br)cc([C](F)F)n1 + [F]", "bond_dissociation_enthalpy_kj_per_mol": 490.0}
{"bond": "C-H", "radicals_formed": "Oc1cc(Br)[c]c(C(F)(F)F)n1 + [H]", "bond_dissociation_enthalpy_kj_per_mol": 490.1}

Oc1cc(O)nc(O)c1:

{"bond": "O-H", "radicals_formed": "[O]c1cc(O)cc(O)n1 + [H]", "bond_dissociation_enthalpy_kj_per_mol": 392.9}
{"bond": "O-H", "radicals_formed": "[O]c1cc(O)nc(O)c1 + [H]", "bond_dissociation_enthalpy_kj_per_mol": 405.0}
{"bond": "C-O", "radicals_formed": "[OH] + Oc1c[c]cc(O)n1", "bond_dissociation_enthalpy_kj_per_mol": 475.7}
{"bond": "C-O", "radicals_formed": "Oc1c[c]nc(O)c1 + [OH]", "bond_dissociation_enthalpy_kj_per_mol": 483.4}
{"bond": "C-H", "radicals_formed": "Oc1[c]c(O)nc(O)c1 + [H]", "bond_dissociation_enthalpy_kj_per_mol": 490.5}

Brc1cnc(C2CC2)cn1:

{"bond": "C-Br", "radicals_formed": "[Br] + [c]1cnc(C2CC2)cn1", "bond_dissociation_enthalpy_kj_per_mol": 316.7}
{"bond": "C-H", "radicals_formed": "Brc1cnc([C]2CC2)cn1 + [H]", "bond_dissociation_enthalpy_kj_per_mol": 413.0}
{"bond": "C-H", "radicals_formed": "Brc1cnc(C2CC2)[c]n1 + [H]", "bond_dissociation_enthalpy_kj_per_mol": 443.7}
{"bond": "C-H", "radicals_formed": "Brc1[c]nc(C2CC2)cn1 + [H]", "bond_dissociation_enthalpy_kj_per_mol": 454.0}
{"bond": "C-H", "radicals_formed": "Brc1cnc(C2[CH]C2)cn1 + [H]", "bond_dissociation_enthalpy_kj_per_mol": 454.3}
{"bond": "C-C", "radicals_formed": "Brc1cn[c]cn1 + [CH]1CC1", "bond_dissociation_enthalpy_kj_per_mol": 463.4}

C#Cc1cnc(C#C)cn1:

{"bond": "C-H", "radicals_formed": "C#Cc1[c]nc(C#C)cn1 + [H]", "bond_dissociation_enthalpy_kj_per_mol": 452.3}
{"bond": "C-C", "radicals_formed": "[C]#C + C#Cc1cn[c]cn1", "bond_dissociation_enthalpy_kj_per_mol": 559.3}

C#Cc1cnc(C#N)cn1:

{"bond": "C-H", "radicals_formed": "C#Cc1cnc(C#N)[c]n1 + [H]", "bond_dissociation_enthalpy_kj_per_mol": 455.0}
{"bond": "C-H", "radicals_formed": "C#Cc1[c]nc(C#N)cn1 + [H]", "bond_dissociation_enthalpy_kj_per_mol": 456.2}
{"bond": "C-C", "radicals_formed": "C#Cc1cn[c]cn1 + [C]#N", "bond_dissociation_enthalpy_kj_per_mol": 523.2}
{"bond": "C-C", "radicals_formed": "[C]#C + N#Cc1cn[c]cn1", "bond_dissociation_enthalpy_kj_per_mol": 559.3}
{"bond": "C-H", "radicals_formed": "[C]#Cc1cnc(C#N)cn1 + [H]", "bond_dissociation_enthalpy_kj_per_mol": 561.6}

C#Cc1cnc(C(C)=O)cn1:

{"bond": "C-C", "radicals_formed": "C#Cc1cnc([C]=O)cn1 + [CH3]", "bond_dissociation_enthalpy_kj_per_mol": 371.8}
{"bond": "C-C", "radicals_formed": "C#Cc1cn[c]cn1 + C[C]=O", "bond_dissociation_enthalpy_kj_per_mol": 391.8}
{"bond": "C-H", "radicals_formed": "C#Cc1cnc(C([CH2])=O)cn1 + [H]", "bond_dissociation_enthalpy_kj_per_mol": 399.8}
{"bond": "C-H", "radicals_formed": "C#Cc1[c]nc(C(C)=O)cn1 + [H]", "bond_dissociation_enthalpy_kj_per_mol": 453.8}
{"bond": "C-H", "radicals_formed": "C#Cc1cnc(C(C)=O)[c]n1 + [H]", "bond_dissociation_enthalpy_kj_per_mol": 456.6}
{"bond": "C-C", "radicals_formed": "[C]#C + CC(=O)c1cn[c]cn1", "bond_dissociation_enthalpy_kj_per_mol": 557.8}
{"bond": "C-H", "radicals_formed": "[C]#Cc1cnc(C(C)=O)cn1 + [H]", "bond_dissociation_enthalpy_kj_per_mol": 560.4}

C#Cc1cnc(C=C)cn1:

{"bond": "C-H", "radicals_formed": "C#Cc1cnc([C]=C)cn1 + [H]", "bond_dissociation_enthalpy_kj_per_mol": 436.6}
{"bond": "C-H", "radicals_formed": "C#Cc1cnc(C=C)[c]n1 + [H]", "bond_dissociation_enthalpy_kj_per_mol": 445.5}
{"bond": "C-H", "radicals_formed": "C#Cc1[c]nc(C=C)cn1 + [H]", "bond_dissociation_enthalpy_kj_per_mol": 450.2}
{"bond": "C-H", "radicals_formed": "[CH]=Cc1cnc(C#C)cn1 + [H]", "bond_dissociation_enthalpy_kj_per_mol": 467.3}
{"bond": "C-C", "radicals_formed": "C#Cc1cn[c]cn1 + [CH]=C", "bond_dissociation_enthalpy_kj_per_mol": 475.9}
{"bond": "C-H", "radicals_formed": "[C]#Cc1cnc(C=C)cn1 + [H]", "bond_dissociation_enthalpy_kj_per_mol": 552.9}
{"bond": "C-C", "radicals_formed": "[C]#C + C=Cc1cn[c]cn1", "bond_dissociation_enthalpy_kj_per_mol": 559.6}